**Torsional profiles of CCOC(F)(F)F (computed, isolated molecules, the rest relaxed at each angle, atoms numbered as in the SMILES, hydrogens last, ±0.1 kcal/mol)**

C2-O3-C4-F5 angle (degrees): energy (kcal/mol)
0: 2.8
60: 0.0
120: 2.8
180: 0.0
240: 2.8
300: 0.0